## Conformers, calculated (isolated molecules, atoms numbered as in the SMILES, hydrogens last, ±0.004 eV)

### C=CCC(=O)NCS(C)(=O)=O

conformer	shape	ΔE (eV)
1	C1-C2-C3-C4 -115°; C2-C3-C4-O5 -70°; C3-C4-N6-C7 -170°; C4-N6-C7-S8 97°; N6-C7-S8-C9 -66°	0.000
2	C1-C2-C3-C4 -121°; C2-C3-C4-O5 -87°; C3-C4-N6-C7 180°; C4-N6-C7-S8 -99°; N6-C7-S8-C9 69°	0.028
3	C1-C2-C3-C4 -111°; C2-C3-C4-O5 93°; C3-C4-N6-C7 -180°; C4-N6-C7-S8 96°; N6-C7-S8-C9 -70°	0.057
4	C1-C2-C3-C4 6°; C2-C3-C4-O5 -92°; C3-C4-N6-C7 180°; C4-N6-C7-S8 -99°; N6-C7-S8-C9 69°	0.062
5	C1-C2-C3-C4 -119°; C2-C3-C4-O5 48°; C3-C4-N6-C7 -174°; C4-N6-C7-S8 96°; N6-C7-S8-C9 -71°	0.070

### C=CCC(=O)NCc1ccc(N)cc1

conformer	shape	ΔE (eV)
1	C1-C2-C3-C4 -112°; C2-C3-C4-O5 -148°; C3-C4-N6-C7 -178°; C4-N6-C7-C8 94°; N6-C7-C8-C9 -69°	0.000
2	C1-C2-C3-C4 -113°; C2-C3-C4-O5 -146°; C3-C4-N6-C7 -177°; C4-N6-C7-C8 93°; N6-C7-C8-C9 -71°	0.004
3	C1-C2-C3-C4 -122°; C2-C3-C4-O5 -64°; C3-C4-N6-C7 -172°; C4-N6-C7-C8 94°; N6-C7-C8-C9 -68°	0.031
4	C1-C2-C3-C4 -120°; C2-C3-C4-O5 -88°; C3-C4-N6-C7 -168°; C4-N6-C7-C8 90°; N6-C7-C8-C9 -73°	0.033
5	C1-C2-C3-C4 -125°; C2-C3-C4-O5 -60°; C3-C4-N6-C7 177°; C4-N6-C7-C8 -94°; N6-C7-C8-C9 -110°	0.038

### C=CCC(=O)NCc1ccccc1

conformer	shape	ΔE (eV)
1	C1-C2-C3-C4 -113°; C2-C3-C4-O5 -146°; C3-C4-N6-C7 -179°; C4-N6-C7-C8 97°; N6-C7-C8-C9 -63°	0.000
2	C1-C2-C3-C4 122°; C2-C3-C4-O5 59°; C3-C4-N6-C7 173°; C4-N6-C7-C8 -96°; N6-C7-C8-C9 -116°	0.032
3	C1-C2-C3-C4 125°; C2-C3-C4-O5 59°; C3-C4-N6-C7 -178°; C4-N6-C7-C8 94°; N6-C7-C8-C9 108°	0.038
4	C1-C2-C3-C4 -121°; C2-C3-C4-O5 -74°; C3-C4-N6-C7 -173°; C4-N6-C7-C8 -169°; N6-C7-C8-C9 -97°	0.067
5	C1-C2-C3-C4 -120°; C2-C3-C4-O5 -89°; C3-C4-N6-C7 -172°; C4-N6-C7-C8 -172°; N6-C7-C8-C9 76°	0.069

### C=CCC(=O)NCc1ccco1

conformer	shape	ΔE (eV)
1	C1-C2-C3-C4 111°; C2-C3-C4-O5 150°; C3-C4-N6-C7 -178°; C4-N6-C7-C8 -145°; N6-C7-C8-C9 118°	0.000
2	C1-C2-C3-C4 5°; C2-C3-C4-O5 -100°; C3-C4-N6-C7 -166°; C4-N6-C7-C8 79°; N6-C7-C8-C9 -99°	0.009
3	C1-C2-C3-C4 -123°; C2-C3-C4-O5 -72°; C3-C4-N6-C7 -170°; C4-N6-C7-C8 82°; N6-C7-C8-C9 -96°	0.012
4	C1-C2-C3-C4 -127°; C2-C3-C4-O5 -62°; C3-C4-N6-C7 177°; C4-N6-C7-C8 -110°; N6-C7-C8-C9 110°	0.025
5	C1-C2-C3-C4 -124°; C2-C3-C4-O5 -73°; C3-C4-N6-C7 -173°; C4-N6-C7-C8 -167°; N6-C7-C8-C9 119°	0.038

### C=CCCC(=O)NC

conformer	shape	ΔE (eV)
1	C1-C2-C3-C4 117°; C2-C3-C4-C5 65°; C3-C4-C5-O6 37°; C4-C5-N7-C8 -180°	0.000
2	C1-C2-C3-C4 107°; C2-C3-C4-C5 -68°; C3-C4-C5-O6 -53°; C4-C5-N7-C8 -177°	0.001
3	C1-C2-C3-C4 -105°; C2-C3-C4-C5 69°; C3-C4-C5-O6 51°; C4-C5-N7-C8 178°	0.005
4	C1-C2-C3-C4 -118°; C2-C3-C4-C5 -178°; C3-C4-C5-O6 3°; C4-C5-N7-C8 178°	0.031
5	C1-C2-C3-C4 0°; C2-C3-C4-C5 180°; C3-C4-C5-O6 1°; C4-C5-N7-C8 177°	0.037

### C=CCCC(=O)NCC(F)(F)F

conformer	shape	ΔE (eV)
1	C1-C2-C3-C4 -105°; C2-C3-C4-C5 67°; C3-C4-C5-O6 52°; C4-C5-N7-C8 176°; C5-N7-C8-C9 -109°	0.000
2	C1-C2-C3-C4 -107°; C2-C3-C4-C5 69°; C3-C4-C5-O6 49°; C4-C5-N7-C8 -178°; C5-N7-C8-C9 112°	0.003
3	C1-C2-C3-C4 -2°; C2-C3-C4-C5 72°; C3-C4-C5-O6 36°; C4-C5-N7-C8 179°; C5-N7-C8-C9 -109°	0.021
4	C1-C2-C3-C4 -119°; C2-C3-C4-C5 -176°; C3-C4-C5-O6 21°; C4-C5-N7-C8 179°; C5-N7-C8-C9 -109°	0.023
5	C1-C2-C3-C4 -118°; C2-C3-C4-C5 -179°; C3-C4-C5-O6 -12°; C4-C5-N7-C8 -179°; C5-N7-C8-C9 107°	0.028